## Heats of reaction (calculated, isolated molecules, 298.15 K, from a machine-learned potential, ±0.7 kcal/mol)

reaction: ΔH (kcal/mol)
- O=C(O)CC(CC(=O)O)C(=O)O + CO = COC(=O)C(CC(=O)O)CC(=O)O + O: -6.0
- O=C(O)CC(CC(=O)O)C(=O)O + CN = CNC(=O)CC(CC(=O)O)C(=O)O + O: -7.6
- O=C(O)CC(CC(=O)O)C(=O)O = O=C(O)CCCC(=O)O + O=C=O: -7.3
- O=C(O)CC(CC(=O)O)C(=O)O = CC(CC(=O)O)C(=O)O + O=C=O: -7.8
- O=C(O)CC(CC(=O)O)C(=O)O + CN = CNC(=O)C(CC(=O)O)CC(=O)O + O: -8.4
- O=C(O)CC(CC(=O)O)C(=O)O + C = CC(CC(=O)O)CC(=O)O + O=CO: 8.4
- O=C(O)CC(CC(=O)O)C(=O)O + C = CCC(CC(=O)O)C(=O)O + O=CO: 9.1
- O=C(O)CC(CC(=O)O)C(=O)O + CO = COC(=O)CC(CC(=O)O)C(=O)O + O: -4.4
- O=C(O)CCC(F)(F)F + ClCl = O=C(O)CC(Cl)C(F)(F)F + Cl: -23.9
- O=C(O)CCC(F)(F)F + ClCl = O=C(O)C(Cl)CC(F)(F)F + Cl: -22.2
- O=C(O)CCC(F)(F)F + C = CCCC(F)(F)F + O=CO: 9.0
- O=C(O)CCC(F)(F)F + CO = COC(=O)CCC(F)(F)F + O: -5.1
- O=C(O)CCC(F)(F)F = CCC(F)(F)F + O=C=O: -7.6
- O=C(O)CCC(F)(F)F + CN = CNC(=O)CCC(F)(F)F + O: -6.6
- O=C(O)CCC(F)(F)F + C = CC(F)(F)F + CCC(=O)O: 1.1
- O=C(O)CCCC(=O)O + ClCl = O=C(O)CCC(Cl)C(=O)O + Cl: -24.9
- O=C(O)CCCC(=O)O + C = CC(=O)O + CCCC(=O)O: 3.2
- O=C(O)CCCC(=O)O + CO = COC(=O)CCCC(=O)O + O: -4.2
- O=C(O)CCCC(=O)O + C = CCCCC(=O)O + O=CO: 10.6
- O=C(O)CCCC(=O)O = CCCC(=O)O + O=C=O: -5.9
- O=C(O)CCCC(=O)O + ClCl = O=C(O)CC(Cl)CC(=O)O + Cl: -28.3
- O=C(O)CCCC(=O)O + CN = CNC(=O)CCCC(=O)O + O: -6.7
- O=C(O)CCc1ccc([N+](=O)[O-])cc1 + CO = COC(=O)CCc1ccc([N+](=O)[O-])cc1 + O: -5.2
- O=C(O)CCc1ccc([N+](=O)[O-])cc1 + ClCl = O=C(O)CCc1ccc([N+](=O)[O-])c(Cl)c1 + Cl: -22.3
- O=C(O)CCc1ccc([N+](=O)[O-])cc1 + CN = CNC(=O)CCc1ccc([N+](=O)[O-])cc1 + O: -7.3
- O=C(O)CCc1ccc([N+](=O)[O-])cc1 + ClCl = O=C(O)C(Cl)Cc1ccc([N+](=O)[O-])cc1 + Cl: -25.5
- O=C(O)CCc1ccc([N+](=O)[O-])cc1 + O[N+](=O)[O-] = O=C(O)CCc1ccc([N+](=O)[O-])c([N+](=O)[O-])c1 + O: -19.6
- O=C(O)CCc1ccc([N+](=O)[O-])cc1 + C = CC(=O)O + CCc1ccc([N+](=O)[O-])cc1: 2.6
- O=C(O)CCc1ccc([N+](=O)[O-])cc1 + ClCl = O=C(O)CCc1ccc([N+](=O)[O-])cc1Cl + Cl: -28.9
- O=C(O)CCc1ccc([N+](=O)[O-])cc1 + ClCl = O=C(O)CC(Cl)c1ccc([N+](=O)[O-])cc1 + Cl: -27.9